Conformers (computed, isolated molecules, atoms numbered as in the SMILES, hydrogens last, ±0.1 kcal/mol):

OB(O)CO/C=C/C(F)(F)F:

conformer: shape | energy above the lowest (kcal/mol)
1: H12-O1-B2-O3 0°; O1-B2-O3-H13 -180°; O1-B2-C4-O5 -179°; B2-C4-O5-C6 180°; C4-O5-C6-C7 0° | 0.00
2: H12-O1-B2-O3 180°; O1-B2-O3-H13 1°; O1-B2-C4-O5 17°; B2-C4-O5-C6 77°; C4-O5-C6-C7 -1° | 1.77
3: H12-O1-B2-O3 -180°; O1-B2-O3-H13 -180°; O1-B2-C4-O5 -180°; B2-C4-O5-C6 179°; C4-O5-C6-C7 0° | 2.92

OB(O)CO/C=C\C(F)(F)F:

1: H12-O1-B2-O3 0°; O1-B2-O3-H13 180°; O1-B2-C4-O5 -180°; B2-C4-O5-C6 -177°; C4-O5-C6-C7 -178° | 0.00
2: H12-O1-B2-O3 -2°; O1-B2-O3-H13 178°; O1-B2-C4-O5 175°; B2-C4-O5-C6 -91°; C4-O5-C6-C7 154° | 0.66
3: H12-O1-B2-O3 1°; O1-B2-O3-H13 2°; O1-B2-C4-O5 -170°; B2-C4-O5-C6 -72°; C4-O5-C6-C7 -179° | 6.83
4: H12-O1-B2-O3 0°; O1-B2-O3-H13 -1°; O1-B2-C4-O5 -5°; B2-C4-O5-C6 176°; C4-O5-C6-C7 177° | 6.97